**Conformers of COc1ccc(C[C@@](N)(C#N)[N+](=O)[O-])cc1 (computed, gas phase, atoms numbered as in the SMILES, hydrogens last, ±0.004 eV)**

conformer	shape	energy above the lowest (eV)
1	C1-O2-C3-C4 1°; C5-C6-C7-C8 88°; C6-C7-C8-N9 57°; C7-C8-N9-H24 -177°; C7-C8-N12-O13 -60°	0.000
2	C1-O2-C3-C4 0°; C5-C6-C7-C8 -94°; C6-C7-C8-N9 175°; C7-C8-N9-H24 176°; C7-C8-N12-O13 -107°	0.073
3	C1-O2-C3-C4 -1°; C5-C6-C7-C8 89°; C6-C7-C8-N9 -67°; C7-C8-N9-H24 -61°; C7-C8-N12-O13 99°	0.113
4	C1-O2-C3-C4 180°; C5-C6-C7-C8 93°; C6-C7-C8-N9 -59°; C7-C8-N9-H24 56°; C7-C8-N12-O13 167°	0.149